**Isomers of C8H10O2, computed (isolated molecules, 298.15 K, machine-learned potential, ±0.009 eV)**

| isomer | relative enthalpy (eV) |
| --- | --- |
| C=C/C=C(/C=O)CC(C)=O | 0.000 |
| C=C/C=C(\C=O)CC(C)=O | 0.121 |